## Reaction thermochemistry (calculated, isolated molecules, 298.15 K, machine-learned potential, ±0.03 eV)

reaction: ΔH (eV); Gibbs energy of reaction (eV)
CCNc1cccc(-c2ccccc2)c1 + ClCl (chlorine) ⇌ CCNc1cccc(-c2ccc(Cl)cc2)c1 + Cl (hydrogen chloride): -1.283; -1.259
CCNc1cccc(-c2ccccc2)c1 + ClCl (chlorine) ⇌ CCNc1cc(-c2ccccc2)ccc1Cl + Cl (hydrogen chloride): -1.342; -1.318
CCNc1cccc(-c2ccccc2)c1 + C (methane) ⇌ CC (ethane) + CNc1cccc(-c2ccccc2)c1: 0.196; 0.160
CCNc1cccc(-c2ccccc2)c1 + ClCl (chlorine) ⇌ CC(Cl)Nc1cccc(-c2ccccc2)c1 + Cl (hydrogen chloride): -1.522; -1.476
CCNc1cccc(-c2ccccc2)c1 + ClCl (chlorine) ⇌ ClCCNc1cccc(-c2ccccc2)c1 + Cl (hydrogen chloride): -1.241; -1.188
CCNc1cccc(-c2ccccc2)c1 + O[N+](=O)[O-] (nitric acid) ⇌ CCNc1cc(-c2ccccc2)cc([N+](=O)[O-])c1 + O (water): -1.373; -1.312
CCNc1cccc(-c2ccccc2)c1 + O[N+](=O)[O-] (nitric acid) ⇌ CCNc1cccc(-c2ccccc2[N+](=O)[O-])c1 + O (water): -1.167; -1.098
CCNc1cccc(Br)c1 + O[N+](=O)[O-] (nitric acid) ⇌ CCNc1cc(Br)cc([N+](=O)[O-])c1 + O (water): -1.304; -1.246
CCNc1cccc(Br)c1 + C (methane) ⇌ CC (ethane) + CNc1cccc(Br)c1: 0.196; 0.162
CCNc1cccc(Br)c1 + ClCl (chlorine) ⇌ CCNc1ccc(Cl)c(Br)c1 + Cl (hydrogen chloride): -1.173; -1.147
CCNc1cccc(Br)c1 + ClCl (chlorine) ⇌ ClCCNc1cccc(Br)c1 + Cl (hydrogen chloride): -1.236; -1.185
CCNc1cccc(Br)c1 + O[N+](=O)[O-] (nitric acid) ⇌ CCNc1cc(Br)ccc1[N+](=O)[O-] + O (water): -1.407; -1.339
CCNc1cccc(Br)c1 + ClCl (chlorine) ⇌ CC(Cl)Nc1cccc(Br)c1 + Cl (hydrogen chloride): -1.484; -1.442
CCNc1cccc(Br)c1 + ClCl (chlorine) ⇌ CCNc1cc(Cl)cc(Br)c1 + Cl (hydrogen chloride): -1.266; -1.247
CCNc1cccc(Br)c1 + Cl (hydrogen chloride) ⇌ CCNc1cccc(Cl)c1 + Br (hydrogen bromide): 0.048; 0.048
CCNc1cccc(C#N)c1 + C (methane) ⇌ CC (ethane) + CNc1cccc(C#N)c1: 0.197; 0.163
CCNc1cccc(C#N)c1 + ClCl (chlorine) ⇌ CC(Cl)Nc1cccc(C#N)c1 + Cl (hydrogen chloride): -1.468; -1.423
CCNc1cccc(C#N)c1 + ClCl (chlorine) ⇌ N#Cc1cccc(NCCCl)c1 + Cl (hydrogen chloride): -1.231; -1.193
CCNc1cccc(C#N)c1 + O[N+](=O)[O-] (nitric acid) ⇌ CCNc1cc(C#N)ccc1[N+](=O)[O-] + O (water): -1.335; -1.268
CCNc1cccc(C#N)c1 + ClCl (chlorine) ⇌ CCNc1cccc(C#N)c1Cl + Cl (hydrogen chloride): -1.241; -1.212
CCNc1cccc(C#N)c1 + ClCl (chlorine) ⇌ CCNc1cc(Cl)cc(C#N)c1 + Cl (hydrogen chloride): -1.241; -1.225
CCNc1cccc(C#N)c1 + O[N+](=O)[O-] (nitric acid) ⇌ CCNc1cc(C#N)cc([N+](=O)[O-])c1 + O (water): -1.255; -1.198
CCNc1cccc(C#N)c1 + O (water) ⇌ CCNc1cccc(C(N)=O)c1: -0.748; -0.251
CCNc1cccc(C(=O)O)c1 + ClCl (chlorine) ⇌ CC(Cl)Nc1cccc(C(=O)O)c1 + Cl (hydrogen chloride): -1.490; -1.444
CCNc1cccc(C(=O)O)c1 + O[N+](=O)[O-] (nitric acid) ⇌ CCNc1cccc(C(=O)O)c1[N+](=O)[O-] + O (water): -1.062; -0.982
CCNc1cccc(C(=O)O)c1 + CO (methanol) ⇌ CCNc1cccc(C(=O)OC)c1 + O (water): -0.208; -0.155
CCNc1cccc(C(=O)O)c1 + ClCl (chlorine) ⇌ O=C(O)c1cccc(NCCCl)c1 + Cl (hydrogen chloride): -1.247; -1.199
CCNc1cccc(C(=O)O)c1 + O[N+](=O)[O-] (nitric acid) ⇌ CCNc1cc(C(=O)O)cc([N+](=O)[O-])c1 + O (water): -1.314; -1.257
CCNc1cccc(C(=O)O)c1 + C (methane) ⇌ CC (ethane) + CNc1cccc(C(=O)O)c1: 0.196; 0.161
CCNc1cccc(C(=O)O)c1 + ClCl (chlorine) ⇌ CCNc1cc(Cl)cc(C(=O)O)c1 + Cl (hydrogen chloride): -1.267; -1.248
CCNc1cccc(C(=O)O)c1 + ClCl (chlorine) ⇌ CCNc1ccc(Cl)c(C(=O)O)c1 + Cl (hydrogen chloride): -1.019; -0.995